Distorted molecules, calculated positions (bohr) and forces (hartree/bohr, ±0.00018). Atoms in the order of the SMILES, hydrogens last

# NCOCOCB(O)O

Energy above the relaxed shape: 0.0399 hartree

{"atoms": ["N", "C", "O", "C", "O", "C", "B", "O", "O", "H", "H", "H", "H", "H", "H", "H", "H", "H", "H"],
 "positions": [[0.49, 0.726, 4.706], [-0.088, 2.217, 2.772], [1.257, 1.859, 0.619], [0.267, 2.677, -1.682], [-1.596, 1.047, -2.852], [-0.396, -1.29, -3.388], [-0.247, -3.089, -0.87], [-2.104, -3.067, 0.95], [1.615, -4.832, -0.529], [2.285, 0.801, 5.392], [0.214, -1.076, 4.241], [0.155, 4.308, 3.343], [-2.1, 2.039, 2.282], [1.837, 3.003, -3.101], [-0.777, 4.36, -1.496], [-1.373, -2.177, -4.998], [1.46, -0.853, -4.244], [-3.435, -1.685, 0.347], [2.846, -4.874, -1.643]],
 "forces": [[0.0288, -0.048, 0.0595], [-0.0559, 0.1017, -0.0119], [0.0445, -0.024, -0.0631], [-0.0023, -0.007, -0.0211], [0.0182, 0.008, 0.0173], [0.0081, -0.0159, -0.0012], [-0.0007, -0.0007, -0.014], [-0.0393, 0.0539, -0.0344], [-0.079, 0.0034, 0.0733], [-0.0058, 0.0096, -0.0056], [-0.0073, -0.0162, 0.0001], [-0.0032, -0.0262, -0.0049], [0.0003, -0.0021, 0.0053], [-0.0126, -0.0095, 0.0219], [-0.0101, 0.0262, 0.008], [-0.0057, -0.0003, 0.0101], [0.0005, -0.0048, 0.0083], [0.0463, -0.0482, 0.0233], [0.0752, 0.0003, -0.0708]]}

# O/C=C(/c1ccc(F)cc1)C1CC1

Energy above the relaxed shape: 0.0399 hartree

{"atoms": ["O", "C", "C", "C", "C", "C", "C", "F", "C", "C", "C", "C", "C", "H", "H", "H", "H", "H", "H", "H", "H", "H", "H", "H"],
 "positions": [[-3.151, 4.085, -3.758], [-2.859, 2.671, -1.644], [-0.746, 1.417, -1.005], [-0.342, -0.068, 1.524], [-2.734, -1.269, 2.369], [-2.606, -2.584, 4.638], [-0.316, -2.699, 5.889], [-0.17, -3.988, 8.074], [1.835, -1.555, 4.947], [1.668, -0.237, 2.681], [1.54, 1.616, -2.641], [2.881, -0.744, -3.464], [1.405, 0.745, -5.373], [-1.626, 3.926, -4.742], [-4.536, 2.688, -0.48], [-4.503, -1.232, 1.345], [-4.233, -3.541, 5.411], [3.593, -1.699, 5.973], [3.339, 0.665, 1.929], [2.745, 3.239, -2.31], [2.084, -2.513, -2.835], [4.916, -0.697, -3.583], [2.445, 1.801, -6.774], [-0.359, -0.056, -6.011]],
 "forces": [[0.0006, -0.001, -0.0018], [0.0017, -0.0057, 0.0103], [0.0259, -0.0113, 0.0241], [-0.2417, 0.0245, -0.1379], [0.0449, 0.0001, 0.0217], [-0.0159, 0.0045, -0.0159], [0.0231, 0.0055, 0.0014], [-0.0015, -0.0002, -0.0001], [-0.0031, -0.0151, 0.0228], [0.1585, -0.0064, 0.0796], [-0.0015, 0.0011, -0.0037], [-0.0006, 0.0004, 0.0002], [0.0012, 0.0005, 0.0001], [-0.0002, 0.0003, 0.0002], [-0.0001, 0.0003, -0.0003], [0.0059, 0.0041, -0.0037], [-0.0005, -0.0008, 0.0011], [-0.0007, -0.0005, 0.0006], [0.0035, -0.0002, 0.0019], [0.0004, 0.0003, -0.0001], [0.0001, -0.0001, -0.0001], [0.0002, 0.0, -0.0001], [0.0002, -0.0002, -0.0004], [-0.0005, -0.0002, -0.0001]]}

# CN(C)CC(=O)CC=O

Energy above the relaxed shape: 0.0381 hartree

{"atoms": ["C", "N", "C", "C", "C", "O", "C", "C", "O", "H", "H", "H", "H", "H", "H", "H", "H", "H", "H", "H"],
 "positions": [[-3.359, 0.775, -0.893], [-0.896, 0.88, 0.59], [-1.376, 1.975, 3.081], [1.127, 1.715, -0.739], [2.114, -0.223, -2.597], [3.114, 0.185, -4.612], [1.938, -2.93, -1.662], [1.955, -3.309, 1.211], [3.731, -2.245, 2.482], [-4.84, -0.047, 0.189], [-3.817, 2.811, -1.314], [-2.953, -0.13, -2.708], [-2.84, 1.181, 3.962], [0.345, 1.768, 4.079], [-1.738, 4.034, 2.717], [0.835, 3.411, -1.877], [2.748, 2.139, 0.548], [3.293, -4.089, -2.457], [0.132, -3.699, -2.352], [0.42, -4.387, 1.942]],
 "forces": [[0.0526, 0.0416, -0.006], [-0.0891, -0.0523, 0.0278], [0.0587, 0.0583, -0.0704], [0.0517, 0.0332, -0.0279], [0.02, -0.023, 0.0052], [-0.0083, 0.0119, 0.0046], [-0.0467, 0.0015, 0.0304], [0.0796, 0.0726, 0.0035], [-0.0685, -0.0481, -0.0349], [-0.0077, -0.0108, 0.0057], [-0.0046, -0.016, 0.0005], [-0.0078, -0.0034, 0.0054], [-0.0571, -0.0343, 0.0327], [0.0142, 0.0001, 0.0184], [-0.0006, -0.01, 0.0143], [-0.0032, 0.0103, -0.0004], [-0.0106, -0.0052, -0.0083], [0.0352, -0.018, -0.0197], [0.0009, 0.003, 0.0002], [-0.0083, -0.0113, 0.0189]]}

# COC/C=C/S

Energy above the relaxed shape: 0.0061 hartree

{"atoms": ["C", "O", "C", "C", "C", "S", "H", "H", "H", "H", "H", "H", "H", "H"],
 "positions": [[-1.296, -2.515, 2.704], [-1.838, -2.82, 0.005], [-0.002, -1.716, -1.582], [-0.074, 1.134, -1.524], [1.846, 2.499, -0.759], [1.966, 5.815, -0.599], [-1.334, -0.518, 3.084], [-2.715, -3.495, 3.659], [0.559, -3.359, 3.077], [-0.415, -2.496, -3.395], [1.931, -2.356, -1.007], [-1.906, 1.912, -2.125], [3.639, 1.649, -0.179], [-0.334, 6.241, -1.489]],
 "forces": [[0.0213, 0.006, -0.0521], [-0.0024, -0.0036, 0.0228], [0.0179, 0.002, 0.0236], [-0.0297, -0.0261, -0.013], [0.0207, 0.0187, 0.0063], [0.0077, -0.0011, 0.0032], [0.0028, 0.0069, 0.0101], [-0.0221, -0.0136, 0.0153], [-0.0023, 0.0044, 0.0034], [-0.0013, -0.0004, -0.0157], [-0.0105, 0.0029, -0.0045], [0.0112, 0.0026, 0.0042], [-0.0071, 0.0008, -0.0015], [-0.0063, 0.0005, -0.0024]]}